Exchange of chlorine for hydroxyl with O by substituent (calculated, gas phase, 298.15 K, from a machine-learned potential, ±0.4 kcal/mol):

substituent     molecule        product             reaction enthalpy (kcal/mol)
aminomethyl     NCCC(Cl)Cl      NCCC(O)Cl + Cl      -4.1
carboxy         O=C(O)CC(Cl)Cl  O=C(O)CC(O)Cl + Cl  -3.7
2-hydroxyethyl  OCCCC(Cl)Cl     OCCCC(O)Cl + Cl     -3.6
hydroxymethyl   OCCC(Cl)Cl      OCCC(O)Cl + Cl      -2.6
cyano           N#CCC(Cl)Cl     N#CCC(O)Cl + Cl     -2.1
fluoro          FCC(Cl)Cl       OC(Cl)CF + Cl       -1.5
H               CC(Cl)Cl        CC(O)Cl + Cl        -1.1
ethyl           CCCC(Cl)Cl      CCCC(O)Cl + Cl      -0.8